Calculated positions (Å) and forces (eV/Å, ±0.009), a distorted molecule. Atoms in the order of the SMILES, hydrogens last

# CO/C=N\CC(F)F

Energy above the relaxed shape: 0.224 eV

atom x y z Fx Fy Fz
C1 1.453 2.056 1.375 -0.610 -0.169 -0.606
O2 0.754 0.881 0.948 0.066 -0.145 -1.900
C3 0.706 0.743 -0.469 0.039 0.329 3.803
N4 0.108 -0.164 -1.039 -0.953 -1.880 -1.064
C5 -0.566 -1.178 -0.242 -0.716 1.004 0.480
C6 -1.577 -1.911 -1.077 0.579 -0.572 -1.272
F7 -2.610 -1.106 -1.464 0.279 -0.329 0.541
F8 -2.071 -2.968 -0.359 -0.068 0.571 -0.248
H9 1.396 2.005 2.443 0.243 0.207 0.487
H10 2.478 2.051 1.014 0.122 -0.003 0.121
H11 0.938 2.955 1.015 0.138 -0.134 0.118
H12 1.226 1.490 -0.966 0.901 1.355 -1.012
H13 -1.097 -0.717 0.605 0.113 -0.161 -0.141
H14 0.135 -1.887 0.173 0.269 -0.248 -0.036
H15 -1.119 -2.304 -2.017 -0.402 0.177 0.729